Enthalpies of isomers of C4H6N2O2, computed (gas phase, 298.15 K, from a machine-learned potential, ±0.4 kcal/mol)

| isomer | ΔH relative to the lowest isomer listed (kcal/mol) |
| --- | --- |
| NC(=O)/C=N/CC=O | 0.0 |
| N/C=C/C=C/[N+](=O)[O-] | 69.4 |
| C/N=C/C=C/[N+](=O)[O-] | 78.2 |
| C=C/C=N/C[N+](=O)[O-] | 78.8 |
| C=C/C=C/N[N+](=O)[O-] | 87.2 |
| NCC=C=C[N+](=O)[O-] | 94.9 |